Distorted molecules: calculated positions (nm), relaxed positions (nm), forces (kJ/mol/nm, ±9) and work on the way back, half of force times distance (kJ/mol); atoms in the order of the SMILES, hydrogens last

# COP(=O)(OC)OCSC

C1: at (0.1087, 0.2280, 0.2097); relaxed (0.1071, 0.2234, 0.2161); force (2612, -1960, 5446); work (19.8)
O2: at (0.0108, 0.1961, 0.1301); relaxed (0.0043, 0.1933, 0.1204); force (-4215, -2683, -5560); work (44.4)
P3: at (0.0228, 0.0719, 0.0229); relaxed (0.0255, 0.0707, 0.0251); force (3021, -240, 2097); work (6.5)
O4: at (0.0776, -0.0543, 0.0777); relaxed (0.0766, -0.0506, 0.0886); force (-615, 1239, -33); work (2.4)
O5: at (0.1220, 0.1323, -0.0886); relaxed (0.1148, 0.1312, -0.0891); force (-2300, 941, 2562); work (7.1)
C6: at (0.1554, 0.0438, -0.1861); relaxed (0.1595, 0.0422, -0.1924); force (2730, -2107, -2920); work (16.5)
O7: at (-0.1142, 0.0500, -0.0441); relaxed (-0.1144, 0.0553, -0.0454); force (1874, 3195, -1981); work (9.6)
C8: at (-0.2093, -0.0285, 0.0024); relaxed (-0.2129, -0.0338, 0.0097); force (-4019, -1704, 5590); work (32.2)
S9: at (-0.2529, -0.1674, -0.0902); relaxed (-0.2478, -0.1728, -0.0964); force (649, -1602, -1045); work (9.2)
C10: at (-0.1027, -0.2769, -0.0604); relaxed (-0.1046, -0.2765, -0.0615); force (324, 1046, -1207); work (0.6)
H11: at (0.0679, 0.2941, 0.2841); relaxed (0.0644, 0.2947, 0.2856); force (136, 645, 182); work (0.1)
H12: at (0.1953, 0.2664, 0.1656); relaxed (0.1927, 0.2676, 0.1655); force (1209, 712, -871); work (-1.1)
H13: at (0.1393, 0.1336, 0.2738); relaxed (0.1370, 0.1328, 0.2682); force (-144, 1568, -1123); work (2.7)
H14: at (0.2157, -0.0506, -0.1497); relaxed (0.2119, -0.0424, -0.1487); force (-1381, 1710, -363); work (9.5)
H15: at (0.0700, 0.0128, -0.2510); relaxed (0.0745, 0.0078, -0.2509); force (480, 138, 639); work (0.8)
H16: at (0.2276, 0.1016, -0.2507); relaxed (0.2268, 0.0996, -0.2552); force (-727, -774, 367); work (0.2)
H17: at (-0.1849, -0.0695, 0.1133); relaxed (-0.1803, -0.0692, 0.1074); force (-165, 944, -2228); work (6.3)
H18: at (-0.3102, 0.0273, 0.0221); relaxed (-0.3050, 0.0229, 0.0188); force (1770, -598, -674); work (7.0)
H19: at (-0.0986, -0.2934, 0.0480); relaxed (-0.0976, -0.2977, 0.0447); force (230, -162, -475); work (1.2)
H20: at (-0.1242, -0.3693, -0.1208); relaxed (-0.1201, -0.3692, -0.1162); force (350, 853, 771); work (2.5)
H21: at (-0.0066, -0.2222, -0.0994); relaxed (-0.0125, -0.2295, -0.0948); force (-1818, -1162, 827); work (11.5)

Sum of the work: 189.1 kJ/mol. Energy above the relaxed shape: 187.4 kJ/mol

# C=C/C=C(/C(=O)COC)C(C)C

C1: at (-0.1127, 0.3036, -0.2583); relaxed (-0.1115, 0.2960, -0.2413); force (2032, -6579, 3759); work (58.2)
C2: at (-0.0832, 0.2521, -0.1214); relaxed (-0.0844, 0.2428, -0.1213); force (-1124, -3749, -10417); work (17.6)
C3: at (-0.0567, 0.1118, -0.1122); relaxed (-0.0553, 0.1015, -0.1050); force (672, -2036, 4310); work (26.5)
C4: at (-0.0270, 0.0477, 0.0187); relaxed (-0.0264, 0.0360, 0.0098); force (-785, -2489, -4579); work (34.7)
C5: at (-0.0077, -0.1126, 0.0095); relaxed (-0.0013, -0.1108, 0.0034); force (1200, 6328, -3185); work (19.2)
O6: at (0.0069, -0.1792, 0.1022); relaxed (0.0200, -0.1758, 0.1038); force (72, -2875, 4170); work (-1.1)
C7: at (0.0167, -0.1599, -0.1273); relaxed (-0.0027, -0.1811, -0.1329); force (-9575, -7545, 3329); work (163.5)
O8: at (0.0175, -0.3155, -0.1210); relaxed (0.0215, -0.3181, -0.1241); force (1381, 1075, 505); work (0.6)
C9: at (0.1557, -0.3586, -0.0975); relaxed (0.1576, -0.3485, -0.1009); force (-495, 8017, -1070); work (41.8)
C10: at (-0.0158, 0.1052, 0.1550); relaxed (-0.0192, 0.1034, 0.1449); force (-3350, -1300, -2087); work (17.4)
C11: at (0.1217, 0.0943, 0.2043); relaxed (0.1190, 0.0895, 0.2090); force (-296, -1470, 5139); work (16.0)
C12: at (-0.1454, 0.0534, 0.2396); relaxed (-0.1293, 0.0544, 0.2391); force (5193, 1509, -715); work (42.7)
H13: at (-0.1190, 0.4017, -0.2501); relaxed (-0.1329, 0.4013, -0.2525); force (-588, 4322, -1116); work (4.6)
H14: at (-0.0979, 0.2302, -0.3489); relaxed (-0.1128, 0.2349, -0.3306); force (-629, 1962, 1830); work (26.0)
H15: at (-0.0727, 0.3101, -0.0468); relaxed (-0.0841, 0.3068, -0.0343); force (381, 4049, 4974); work (22.2)
H16: at (-0.0648, 0.0443, -0.2013); relaxed (-0.0586, 0.0453, -0.1976); force (20, 1012, 923); work (2.3)
H17: at (-0.0948, -0.1643, -0.1768); relaxed (-0.1015, -0.1691, -0.1773); force (2283, 823, 915); work (-9.9)
H18: at (0.0734, -0.1370, -0.1973); relaxed (0.0700, -0.1325, -0.1991); force (5527, 2829, -5275); work (1.7)
H19: at (0.2063, -0.3045, -0.1851); relaxed (0.2206, -0.3049, -0.1792); force (162, -774, 1044); work (4.4)
H20: at (0.1979, -0.3066, -0.0066); relaxed (0.1904, -0.3127, -0.0034); force (-486, -1275, -567); work (4.8)
H21: at (0.1735, -0.4529, -0.1155); relaxed (0.1667, -0.4567, -0.1043); force (272, -4919, -77); work (8.0)
H22: at (-0.0510, 0.1984, 0.1226); relaxed (-0.0359, 0.2098, 0.1285); force (374, 2404, 828); work (19.0)
H23: at (0.1298, 0.1567, 0.3005); relaxed (0.1238, 0.1505, 0.2993); force (306, -567, -1415); work (1.7)
H24: at (0.1926, 0.1177, 0.1345); relaxed (0.1974, 0.1235, 0.1412); force (1660, 1036, -1639); work (1.5)
H25: at (0.1507, -0.0116, 0.2415); relaxed (0.1390, -0.0138, 0.2361); force (-801, 1410, -720); work (5.1)
H26: at (-0.1217, 0.1002, 0.3288); relaxed (-0.1264, 0.1116, 0.3319); force (-1161, 2110, 1815); work (17.6)
H27: at (-0.1203, -0.0377, 0.2741); relaxed (-0.1158, -0.0508, 0.2630); force (102, -3809, 119); work (24.5)
H28: at (-0.2289, 0.0638, 0.1826); relaxed (-0.2278, 0.0676, 0.1944); force (-2346, 494, -802); work (-5.1)

Sum of the work: 565.6 kJ/mol. Energy above the relaxed shape: 595.1 kJ/mol